# Bond lengths and angles of COC(CCO)(CCC(C)=O)OC, computed (isolated molecules, atoms numbered as in the SMILES, hydrogens last)

| bond | length (Å) |
| --- | --- |
| C1-O2 | 1.420 |
| O2-C3 | 1.409 |
| C3-C4 | 1.526 |
| C4-C5 | 1.523 |
| C5-O6 | 1.415 |
| C3-C7 | 1.527 |
| C7-C8 | 1.532 |
| C8-C9 | 1.517 |
| C9-C10 | 1.506 |
| C9=O11 | 1.213 |
| C3-O12 | 1.424 |
| O12-C13 | 1.420 |

| angle | value (degrees) |
| --- | --- |
| C1-O2-C3 | 116.3 |
| O2-C3-C4 | 112.7 |
| O2-C3-C7 | 104.1 |
| O2-C3-O12 | 110.1 |
| C4-C3-C7 | 113.9 |
| C4-C3-O12 | 105.0 |
| C7-C3-O12 | 111.3 |
| C3-C4-C5 | 114.4 |
| C4-C5-O6 | 113.2 |
| C3-C7-C8 | 114.1 |
| C7-C8-C9 | 114.6 |
| C8-C9-C10 | 117.3 |
| C8-C9-O11 | 120.8 |
| C10-C9-O11 | 121.9 |